Computed bond dissociation enthalpy by substituent (gas phase, 298.15 K, machine-learned potential, ±0.6 kcal/mol)

substituent	molecule	product	bond dissociation enthalpy (kcal/mol)
4-methoxyphenyl	C#CCCOC(=S)Cc1ccc(OC)cc1	C#CCCOC(=S)[CH]c1ccc(OC)cc1 + [H]	79.9
isopropyl	C#CCCOC(=S)CC(C)C	C#CCCOC(=S)[CH]C(C)C + [H]	88.3
H	C#CCCOC(C)=S	C#CCCOC([CH2])=S + [H]	91.4
acetamido	C#CCCOC(=S)CNC(C)=O	C#CCCOC(=S)[CH]NC(C)=O + [H]	78.1
4-cyanophenyl	C#CCCOC(=S)Cc1ccc(C#N)cc1	C#CCCOC(=S)[CH]c1ccc(C#N)cc1 + [H]	81.7
isopropenyl	C#CCCOC(=S)CC(=C)C	C#CCCOC(=S)[CH]C(=C)C + [H]	80.3
methylsulfinyl	C#CCCOC(=S)CS(C)=O	C#CCCOC(=S)[CH]S(C)=O + [H]	90.4